# Effects of one substituent, calculated (isolated molecules, 298.15 K, from a machine-learned potential, ±0.6 kcal/mol)

## Bond dissociation enthalpy

| substituent | molecule | product | bond dissociation enthalpy (kcal/mol) |
| --- | --- | --- | --- |
| cyclopropyl | CCNS(=O)(=O)c1cccc(C2CC2)c1 | CCNS(=O)(=O)c1cc[c]c(C2CC2)c1 + [H] | 112.7 |
| vinyl | C=Cc1cccc(S(=O)(=O)NCC)c1 | C=Cc1[c]ccc(S(=O)(=O)NCC)c1 + [H] | 113.3 |
| formyl | CCNS(=O)(=O)c1cccc(C=O)c1 | CCNS(=O)(=O)c1cc[c]c(C=O)c1 + [H] | 114.1 |
| fluoro | CCNS(=O)(=O)c1cccc(F)c1 | CCNS(=O)(=O)c1cc[c]c(F)c1 + [H] | 115.6 |
| nitro | CCNS(=O)(=O)c1cccc([N+](=O)[O-])c1 | CCNS(=O)(=O)c1cc[c]c([N+](=O)[O-])c1 + [H] | 116.0 |

## Deprotonation enthalpy

| substituent | molecule | product | deprotonation enthalpy (kcal/mol) |
| --- | --- | --- | --- |
| trifluoromethoxy | NCCOC(F)(F)F | [NH-]CCOC(F)(F)F | 385.4 |
| 4-fluorophenyl | NCCc1ccc(F)cc1 | [NH-]CCc1ccc(F)cc1 | 389.8 |
| benzyl | NCCCc1ccccc1 | [NH-]CCCc1ccccc1 | 391.0 |
| 2-thienyl | NCCc1cccs1 | [NH-]CCc1cccs1 | 391.6 |
| cyclobutyl | NCCC1CCC1 | [NH-]CCC1CCC1 | 395.7 |

## Hydrolysis of the C(=O)-N bond with O

| substituent | molecule | product | reaction enthalpy (kcal/mol) |
| --- | --- | --- | --- |
| fluoro | NC(O)C(=O)NCF | NC(O)C(=O)O + NCF | 4.9 |
| dimethylamino | CN(C)CNC(=O)C(N)O | CN(C)CN + NC(O)C(=O)O | 10.5 |
| cyclopropyl | NC(O)C(=O)NCC1CC1 | NC(O)C(=O)O + NCC1CC1 | 11.0 |
| methyl | CCNC(=O)C(N)O | CCN + NC(O)C(=O)O | 11.0 |
| isopropyl | CC(C)CNC(=O)C(N)O | CC(C)CN + NC(O)C(=O)O | 11.7 |